## Proton affinities, calculated (isolated molecules, 298.15 K, ±0.5 kcal/mol)

### CP(C)CP(=O)(O)O

ion formed: atom; proton affinity (kcal/mol)
C[PH+](C)CP(=O)(O)O: P; 227.5
CP(C)CP(O)(O)=[OH+]: O; 211.2

### N#CCCP(=O)(O)O

N#CCCP(O)(O)=[OH+]: O; 204.2
[NH+]#CCCP(=O)(O)O: N; 193.6
N#CCCP(=O)(O)[OH2+]: O; 175.0